## Bonds broken and formed, calculated (gas phase, 298.15 K, bond dissociation enthalpies in kJ/mol, ±2 kJ/mol)

CCC1CCC(C)CC1 + CCl (chloromethane) → C (methane) + CCC1CCC(C)C(Cl)C1; broken H-C in CCC1CCC(C)CC1 415, C-Cl in CCl (chloromethane) 350; formed H-C in C (methane) 438, C-Cl in CCC1CCC(C)C(Cl)C1 361; ΔH 765 - 799 = -34 kJ/mol